**Vibrations of C1C[C@H]2CC[C@H]2O1, C6H10O, computed (gas phase, harmonic)**

Harmonic vibrations (cm^-1): 105, 196, 340, 402, 589, 646, 692, 769, 842, 851, 916, 931, 955, 965, 1002, 1004, 1068, 1102, 1142, 1175, 1182, 1221, 1240, 1244, 1264, 1278, 1294, 1311, 1345, 1355, 1394, 1480, 1493, 1504, 1529, 3005, 3054, 3068, 3072, 3080, 3092, 3110, 3119, 3122, 3143
Zero-point energy: 399 kJ/mol
Entropy at 298.15 K (vibrations below 60 cm^-1 counted as 60): 322.9 J/(mol K)
Rotational constants (GHz): 4.931, 2.803, 2.135